## Electron affinities of radicals (calculated, gas phase, 298.15 K, from a machine-learned potential, ±1.8 kJ/mol)

| radical | anion | electron affinity (kJ/mol) |
| --- | --- | --- |
| CC([O])(S)C#N | CC([O-])(S)C#N | 330.5 |
| CC(O)([S])C#N | CC(O)([S-])C#N | 306.7 |